Bonds broken and formed (calculated, isolated molecules, 298.15 K, bond dissociation enthalpies in kcal/mol, from a machine-learned potential, ±0.5 kcal/mol)

NC(=O)COC(=O)O + OO → NC(=O)O + O=C(O)OCO
Broken: C-C in NC(=O)COC(=O)O 86.5, O-O in OO 50.1
Formed: C-O in NC(=O)O 109.2, C-O in O=C(O)OCO 101.5
ΔH = 136.6 - 210.7 = -74.1 kcal/mol

COCCOC(C)=O + N → COCC(N)OC(C)=O + [H][H]
Broken: C-H in COCCOC(C)=O 98.5, N-H in N 107.2
Formed: C-N in COCC(N)OC(C)=O 91.8, H-H in [H][H] 104.1
ΔH = 205.7 - 195.9 = 9.8 kcal/mol

CCC(C)O + OO → O + CC(O)C(C)O
Broken: H-C in CCC(C)O 99.3, O-O in OO 50.1
Formed: H-O in O 118.6, C-O in CC(O)C(C)O 97.3
ΔH = 149.4 - 215.9 = -66.5 kcal/mol

CSc1cc(N)n[nH]1 + C → CSc1cc(C)n[nH]1 + N
Broken: C-N in CSc1cc(N)n[nH]1 108.7, C-H in C 104.7
Formed: C-C in CSc1cc(C)n[nH]1 108.2, N-H in N 107.2
ΔH = 213.4 - 215.4 = -2.0 kcal/mol

O=C(CO)CCF + Cl → FCCCl + O=CCO
Broken: C-C in O=C(CO)CCF 86.5, Cl-H in Cl 103.0
Formed: C-Cl in FCCCl 84.2, C-H in O=CCO 91.5
ΔH = 189.5 - 175.7 = 13.8 kcal/mol